Calculated conformers (gas phase, atoms numbered as in the SMILES, hydrogens last, machine-learned potential, ±0.4 kJ/mol)

**O=Cc1nc2ccc(C3CC3)cc2[nH]1**

conformer: shape, relative energy (kJ/mol)
1: O1-C2-C3-N4 180°; C7-C8-C9-C10 -36°, 0.00
2: O1-C2-C3-N4 180°; C7-C8-C9-C10 -145°, 1.05
3: O1-C2-C3-N4 -180°; C7-C8-C9-C10 77°, 3.42
4: O1-C2-C3-N4 0°; C7-C8-C9-C10 36°, 28.97
5: O1-C2-C3-N4 0°; C7-C8-C9-C10 -144°, 30.22

**O=Cc1nc2ccc(O)cc2[nH]1**

1: O1-C2-C3-N4 179°; C7-C8-O9-H16 0°, 0.00
2: O1-C2-C3-N4 -180°; C7-C8-O9-H16 179°, 0.81
3: O1-C2-C3-N4 0°; C7-C8-O9-H16 1°, 28.98
4: O1-C2-C3-N4 0°; C7-C8-O9-H16 180°, 30.48